**Reaction enthalpies from bond strengths, computed (gas phase, 298.15 K, bond dissociation enthalpies in kcal/mol, from a machine-learned potential, ±0.6 kcal/mol)**

N#Cc1ccc(C(N)CCl)cc1 + F → N#Cc1ccc(C(F)CCl)cc1 + N; broken C-N in N#Cc1ccc(C(N)CCl)cc1 75.7, F-H in F 136.3; formed C-F in N#Cc1ccc(C(F)CCl)cc1 99.7, N-H in N 107.2; ΔH 212.0 - 206.9 = 5.1 kcal/mol